# Interaction energies (calculated, isolated molecules, molecules kept rigid in the shapes that they have in contact, zero with the same shapes far apart, machine-learned potential, ±0.1 kcal/mol)

## C=NCC#CC and c1ccoc1, C···C

| distance (Å) | energy (kcal/mol) |
| --- | --- |
| 2.94 | -2.4 |
| 3.14 | -4.0 |
| 3.34 | -4.4 |
| 3.54 | -4.1 |
| 3.74 | -3.6 |
| 4.04 | -2.8 |
| 4.34 | -2.1 |
| 4.84 | -1.2 |
| 5.34 | -0.7 |
| 6.34 | -0.2 |
| 7.34 | -0.1 |
| 9.34 | 0.0 |

## O and Oc1ccccn1, O···H

| distance (Å) | energy (kcal/mol) |
| --- | --- |
| 1.42 | -3.5 |
| 1.62 | -9.7 |
| 1.82 | -11.0 |
| 2.02 | -10.3 |
| 2.22 | -8.9 |
| 2.52 | -6.6 |
| 2.82 | -4.7 |
| 3.32 | -2.5 |
| 3.82 | -1.4 |
| 4.82 | -0.4 |
| 5.82 | -0.1 |
| 7.82 | 0.0 |

## CC(=O)O and NC(N)=O, H···O

| distance (Å) | energy (kcal/mol) |
| --- | --- |
| 1.25 | -3.8 |
| 1.45 | -16.0 |
| 1.65 | -18.6 |
| 1.85 | -17.3 |
| 2.05 | -14.8 |
| 2.35 | -11.0 |
| 2.65 | -8.0 |
| 3.15 | -4.7 |
| 3.65 | -2.9 |
| 4.65 | -1.3 |
| 5.65 | -0.7 |
| 7.65 | -0.3 |

## C#CC/C=N/N and O=c1cccc[nH]1, N···H

| distance (Å) | energy (kcal/mol) |
| --- | --- |
| 1.56 | -3.7 |
| 1.76 | -8.8 |
| 1.96 | -9.9 |
| 2.16 | -9.3 |
| 2.36 | -8.1 |
| 2.66 | -6.1 |
| 2.96 | -4.5 |
| 3.46 | -2.6 |
| 3.96 | -1.6 |
| 4.96 | -0.7 |
| 5.96 | -0.3 |
| 7.96 | -0.1 |

## CSC1CC1 and CC#N, S···C

| distance (Å) | energy (kcal/mol) |
| --- | --- |
| 3.27 | -2.8 |
| 3.47 | -4.2 |
| 3.67 | -4.5 |
| 3.87 | -4.3 |
| 4.07 | -3.9 |
| 4.37 | -3.1 |
| 4.67 | -2.4 |
| 5.17 | -1.6 |
| 5.67 | -1.0 |
| 6.67 | -0.5 |
| 7.67 | -0.3 |
| 9.67 | -0.1 |

## O=CC#CCF and CSC, C···S

| distance (Å) | energy (kcal/mol) |
| --- | --- |
| 3.08 | -3.4 |
| 3.28 | -5.0 |
| 3.48 | -5.4 |
| 3.68 | -5.2 |
| 3.88 | -4.7 |
| 4.18 | -3.8 |
| 4.48 | -2.9 |
| 4.98 | -1.9 |
| 5.48 | -1.3 |
| 6.48 | -0.6 |
| 7.48 | -0.3 |
| 9.48 | -0.1 |